Enthalpies of homolysis (computed, isolated molecules, 298.15 K, ±0.6 kcal/mol)

CC(C)C1CCCC(C(C)C)N1:

bond	radicals formed	enthalpy of homolysis (kcal/mol)
C-H	[CH2]C(C)C1CCCC(C(C)C)N1 + hydrogen atom, [H]	100.8
C-H	CC(C)C1[CH]CCC(C(C)C)N1 + hydrogen atom, [H]	99.9
C-H	CC(C)C1C[CH]CC(C(C)C)N1 + hydrogen atom, [H]	98.6
C-H	C[C](C)C1CCCC(C(C)C)N1 + hydrogen atom, [H]	96.2
N-H	CC(C)C1CCCC(C(C)C)[N]1 + hydrogen atom, [H]	93.2
C-H	CC(C)[C]1CCCC(C(C)C)N1 + hydrogen atom, [H]	90.9
C-C	methyl radical, [CH3] + C[CH]C1CCCC(C(C)C)N1	87.5
C-C	isopropyl radical, C[CH]C + CC(C)C1CCC[CH]N1	80.4

CC(C)C1CCCC(C(F)(F)F)N1:

bond	radicals formed	enthalpy of homolysis (kcal/mol)
C-F	CC(C)C1CCCC([C](F)F)N1 + fluorine atom, [F]	127.5
C-H	CC(C)C1CC[CH]C(C(F)(F)F)N1 + hydrogen atom, [H]	101.3
C-H	[CH2]C(C)C1CCCC(C(F)(F)F)N1 + hydrogen atom, [H]	101.0
C-H	CC(C)C1[CH]CCC(C(F)(F)F)N1 + hydrogen atom, [H]	100.2
C-H	CC(C)C1C[CH]CC(C(F)(F)F)N1 + hydrogen atom, [H]	99.2
C-H	C[C](C)C1CCCC(C(F)(F)F)N1 + hydrogen atom, [H]	96.2
N-H	CC(C)C1CCCC(C(F)(F)F)[N]1 + hydrogen atom, [H]	95.1
C-C	CC(C)C1CCC[CH]N1 + F[C](F)F	93.5
C-H	CC(C)[C]1CCCC(C(F)(F)F)N1 + hydrogen atom, [H]	91.5
C-H	CC(C)C1CCC[C](C(F)(F)F)N1 + hydrogen atom, [H]	90.2
C-C	methyl radical, [CH3] + C[CH]C1CCCC(C(F)(F)F)N1	87.7
C-C	isopropyl radical, C[CH]C + FC(F)(F)C1CCC[CH]N1	81.1